## Conformers (calculated, isolated molecules, atoms numbered as in the SMILES, hydrogens last, from a machine-learned potential, ±0.1 kcal/mol)

### CSc1conc1S[C@](C)(CCl)CS(=O)(=O)N[C@H]1CNOC1

conformer: shape, relative energy (kcal/mol)
1: C1-S2-C3-C4 -107°; N6-C7-S8-C9 23°; C7-S8-C9-C10 171°; S8-C9-C11-Cl12 53°; S8-C9-C13-S14 -172°, 0.00
2: C1-S2-C3-C4 108°; N6-C7-S8-C9 -10°; C7-S8-C9-C10 -58°; S8-C9-C11-Cl12 -63°; S8-C9-C13-S14 -176°, 1.20
3: C1-S2-C3-C4 -108°; N6-C7-S8-C9 43°; C7-S8-C9-C10 140°; S8-C9-C11-Cl12 59°; S8-C9-C13-S14 78°; hydrogen bond N17-H···N6 1.95 Å, 1.99
4: C1-S2-C3-C4 -105°; N6-C7-S8-C9 5°; C7-S8-C9-C10 63°; S8-C9-C11-Cl12 -59°; S8-C9-C13-S14 -167°, 2.70
5: C1-S2-C3-C4 -106°; N6-C7-S8-C9 36°; C7-S8-C9-C10 -76°; S8-C9-C11-Cl12 58°; S8-C9-C13-S14 170°, 4.24

### CCC/C=N\CNC(C)=O

1: C1-C2-C3-C4 -176°; C2-C3-C4-N5 -84°; C4-N5-C6-N7 -119°; N5-C6-N7-C8 86°; C6-N7-C8-C9 -170°, 0.00
2: C1-C2-C3-C4 67°; C2-C3-C4-N5 -115°; C4-N5-C6-N7 180°; N5-C6-N7-C8 -176°; C6-N7-C8-C9 178°, 0.18
3: C1-C2-C3-C4 -180°; C2-C3-C4-N5 -180°; C4-N5-C6-N7 179°; N5-C6-N7-C8 -176°; C6-N7-C8-C9 177°, 0.19
4: C1-C2-C3-C4 -177°; C2-C3-C4-N5 -102°; C4-N5-C6-N7 175°; N5-C6-N7-C8 -179°; C6-N7-C8-C9 -178°, 0.39
5: C1-C2-C3-C4 -62°; C2-C3-C4-N5 -94°; C4-N5-C6-N7 177°; N5-C6-N7-C8 178°; C6-N7-C8-C9 -178°, 1.02

### CC#C/C=C/C=C/C=C/CCl

1: C4-C5-C6-C7 180°; C6-C7-C8-C9 179°; C8-C9-C10-Cl11 -117°, 0.00
2: C4-C5-C6-C7 -180°; C6-C7-C8-C9 180°; C8-C9-C10-Cl11 0°, 0.80
3: C4-C5-C6-C7 180°; C6-C7-C8-C9 -28°; C8-C9-C10-Cl11 -115°, 3.09
4: C4-C5-C6-C7 179°; C6-C7-C8-C9 -30°; C8-C9-C10-Cl11 0°, 3.97
5: C4-C5-C6-C7 -29°; C6-C7-C8-C9 -30°; C8-C9-C10-Cl11 117°, 6.35

### CC#C/C=C/C=C\C=C/CCl

1: C4-C5-C6-C7 180°; C6-C7-C8-C9 -178°; C8-C9-C10-Cl11 -115°, 0.00
2: C4-C5-C6-C7 -175°; C6-C7-C8-C9 52°; C8-C9-C10-Cl11 127°, 1.75
3: C4-C5-C6-C7 -37°; C6-C7-C8-C9 169°; C8-C9-C10-Cl11 109°, 3.21
4: C4-C5-C6-C7 -39°; C6-C7-C8-C9 170°; C8-C9-C10-Cl11 -114°, 3.42